Proton affinities (computed, isolated molecules, 298.15 K, ±0.4 kcal/mol)

**BCCC#N**

| ion formed | atom | proton affinity (kcal/mol) |
| --- | --- | --- |
| BCCC#[NH+] | N | 190.2 |

**BCCC(C)=O**

| ion formed | atom | proton affinity (kcal/mol) |
| --- | --- | --- |
| BCCC(C)=[OH+] | O | 198.2 |

**BCCN**

| ion formed | atom | proton affinity (kcal/mol) |
| --- | --- | --- |
| BCC[NH3+] | N | 218.8 |

**BCCO**

| ion formed | atom | proton affinity (kcal/mol) |
| --- | --- | --- |
| BCC[OH2+] | O | 187.8 |